## Reaction energies (calculated, gas phase, 298.15 K, ±0.6 kcal/mol)

reaction,heat of reaction (kcal/mol),Gibbs energy of reaction (kcal/mol)
CC#CCC(=O)OC(C)=O + ClCl → CC#CC(Cl)C(=O)OC(C)=O + Cl,-21.9,-21.4
CC#CCC(=O)OC(C)=O + C → C#CCC(=O)OC(C)=O + CC,7.5,7.5
CC#CCC(=O)OC(C)=O + ClCl → CC#CCC(=O)OC(=O)CCl + Cl,-22.8,-21.8
CC#CCC(=O)OC(C)=O + O → CC#CCC(=O)O + CC(=O)O,-9.4,-11.0
CC#CCC(=O)OC(C)=O + [H][H] → CC=CCC(=O)OC(C)=O,-39.3,-29.7
CC#CCC(=O)[SiH3] + [H][H] → CC#CCC(O)[SiH3],-18.9,-9.8
CC#CCC(=O)[SiH3] + NO → CC#CCC([SiH3])=NO + O,-17.3,-15.3
CC#CCC(=O)[SiH3] + ClCl → O=C([SiH3])CC#CCCl + Cl,-23.9,-22.8
CC#CCC(=O)[SiH3] + [H][H] → CC=CCC(=O)[SiH3],-38.9,-29.2
CC#CCC(=O)[SiH3] + C → CC#CC + CC(=O)[SiH3],2.0,0.5
CC#CCC(=O)[SiH3] + ClCl → CC#CC(Cl)C(=O)[SiH3] + Cl,-26.0,-25.5
CC#CCC(=O)[SiH3] + C#N → CC#CCC(O)([SiH3])C#N,-15.5,-3.9